# Computed bond dissociation enthalpies (isolated molecules, 298.15 K, from a machine-learned potential, ±2 kJ/mol)

## Nc1ccc(C(Br)CBr)cc1

{"bond": "C-N", "radicals_formed": "amino radical ([NH2]) + BrCC(Br)c1cc[c]cc1", "bond_dissociation_enthalpy_kj_per_mol": 439.5}
{"bond": "C-C", "radicals_formed": "Nc1cc[c]cc1 + Br[CH]CBr", "bond_dissociation_enthalpy_kj_per_mol": 424.8}
{"bond": "C-Br", "radicals_formed": "Nc1ccc([CH]CBr)cc1 + bromine atom ([Br])", "bond_dissociation_enthalpy_kj_per_mol": 235.6}
{"bond": "C-C", "radicals_formed": "Nc1ccc([CH]Br)cc1 + [CH2]Br", "bond_dissociation_enthalpy_kj_per_mol": 324.2}
{"bond": "C-Br", "radicals_formed": "[CH2]C(Br)c1ccc(N)cc1 + bromine atom ([Br])", "bond_dissociation_enthalpy_kj_per_mol": 287.0}
{"bond": "N-H", "radicals_formed": "[NH]c1ccc(C(Br)CBr)cc1 + hydrogen atom ([H])", "bond_dissociation_enthalpy_kj_per_mol": 382.4}
{"bond": "C-H", "radicals_formed": "Nc1[c]cc(C(Br)CBr)cc1 + hydrogen atom ([H])", "bond_dissociation_enthalpy_kj_per_mol": 475.3}
{"bond": "C-H", "radicals_formed": "Nc1c[c]c(C(Br)CBr)cc1 + hydrogen atom ([H])", "bond_dissociation_enthalpy_kj_per_mol": 470.6}
{"bond": "C-H", "radicals_formed": "Nc1ccc([C](Br)CBr)cc1 + hydrogen atom ([H])", "bond_dissociation_enthalpy_kj_per_mol": 359.1}
{"bond": "C-H", "radicals_formed": "Nc1ccc(C(Br)[CH]Br)cc1 + hydrogen atom ([H])", "bond_dissociation_enthalpy_kj_per_mol": 408.0}

## COC(=O)C1CCC=CC1C

{"bond": "C-O", "radicals_formed": "methyl radical ([CH3]) + CC1C=CCCC1C([O])=O", "bond_dissociation_enthalpy_kj_per_mol": 365.7}
{"bond": "C-O", "radicals_formed": "methoxy radical (C[O]) + CC1C=CCCC1[C]=O", "bond_dissociation_enthalpy_kj_per_mol": 420.0}
{"bond": "C-C", "radicals_formed": "CO[C]=O + CC1[CH]CCC=C1", "bond_dissociation_enthalpy_kj_per_mol": 390.2}
{"bond": "C-C", "radicals_formed": "COC(=O)C1[CH]C=CCC1 + methyl radical ([CH3])", "bond_dissociation_enthalpy_kj_per_mol": 313.4}
{"bond": "C-H", "radicals_formed": "[CH2]OC(=O)C1CCC=CC1C + hydrogen atom ([H])", "bond_dissociation_enthalpy_kj_per_mol": 415.4}
{"bond": "C-H", "radicals_formed": "COC(=O)[C]1CCC=CC1C + hydrogen atom ([H])", "bond_dissociation_enthalpy_kj_per_mol": 382.5}
{"bond": "C-H", "radicals_formed": "COC(=O)C1[CH]CC=CC1C + hydrogen atom ([H])", "bond_dissociation_enthalpy_kj_per_mol": 417.3}
{"bond": "C-H", "radicals_formed": "COC(=O)C1C[CH]C=CC1C + hydrogen atom ([H])", "bond_dissociation_enthalpy_kj_per_mol": 352.0}
{"bond": "C-H", "radicals_formed": "COC(=O)C1CC[C]=CC1C + hydrogen atom ([H])", "bond_dissociation_enthalpy_kj_per_mol": 458.7}
{"bond": "C-H", "radicals_formed": "COC(=O)C1CCC=[C]C1C + hydrogen atom ([H])", "bond_dissociation_enthalpy_kj_per_mol": 459.4}
{"bond": "C-H", "radicals_formed": "COC(=O)C1CCC=C[C]1C + hydrogen atom ([H])", "bond_dissociation_enthalpy_kj_per_mol": 350.7}
{"bond": "C-H", "radicals_formed": "[CH2]C1C=CCCC1C(=O)OC + hydrogen atom ([H])", "bond_dissociation_enthalpy_kj_per_mol": 427.5}

## CN(C)c1cc(CN)ccn1

{"bond": "C-N", "radicals_formed": "methyl radical ([CH3]) + C[N]c1cc(CN)ccn1", "bond_dissociation_enthalpy_kj_per_mol": 308.8}
{"bond": "C-N", "radicals_formed": "C[N]C + NCc1c[c]ncc1", "bond_dissociation_enthalpy_kj_per_mol": 401.7}
{"bond": "C-C", "radicals_formed": "CN(C)c1c[c]ccn1 + [CH2]N", "bond_dissociation_enthalpy_kj_per_mol": 397.4}
{"bond": "C-N", "radicals_formed": "[CH2]c1ccnc(N(C)C)c1 + amino radical ([NH2])", "bond_dissociation_enthalpy_kj_per_mol": 312.5}
{"bond": "C-H", "radicals_formed": "[CH2]N(C)c1cc(CN)ccn1 + hydrogen atom ([H])", "bond_dissociation_enthalpy_kj_per_mol": 378.0}
{"bond": "C-H", "radicals_formed": "CN(C)c1[c]c(CN)ccn1 + hydrogen atom ([H])", "bond_dissociation_enthalpy_kj_per_mol": 465.9}
{"bond": "C-H", "radicals_formed": "CN(C)c1cc([CH]N)ccn1 + hydrogen atom ([H])", "bond_dissociation_enthalpy_kj_per_mol": 335.4}
{"bond": "N-H", "radicals_formed": "CN(C)c1cc(C[NH])ccn1 + hydrogen atom ([H])", "bond_dissociation_enthalpy_kj_per_mol": 417.3}
{"bond": "C-H", "radicals_formed": "CN(C)c1cc(CN)[c]cn1 + hydrogen atom ([H])", "bond_dissociation_enthalpy_kj_per_mol": 478.6}
{"bond": "C-H", "radicals_formed": "CN(C)c1cc(CN)c[c]n1 + hydrogen atom ([H])", "bond_dissociation_enthalpy_kj_per_mol": 446.0}